**Vibrations (calculated, isolated molecules, harmonic)**

**CCC[C@@H]1C[C@@H]1[C@@H](N)CCc1cc(C(C)(C)C)ccc1O, C19H31NO**

Harmonic vibrations (cm^-1): 16, 29, 32, 38, 52, 71, 94, 107, 125, 152, 159, 180, 212, 227, 242, 247, 258, 276, 282, 286, 312, 330, 334, 337, 348, 363, 389, 405, 432, 439, 442, 482, 489, 512, 525, 552, 606, 655, 681, 745, 756, 760, 784, 797, 817, 840, 848, 850, 867, 881, 905, 919, 939, 942, 944, 955, 959, 967, 972, 992, 1006, 1025, 1042, 1048, 1054, 1058, 1066, 1089, 1111, 1133, 1138, 1145, 1150, 1154, 1183, 1203, 1205, 1236, 1240, 1243, 1245, 1269, 1272, 1281, 1299, 1305, 1311, 1329, 1329, 1335, 1346, 1380, 1389, 1395, 1398, 1401, 1410, 1417, 1424, 1427, 1447, 1464, 1486, 1490, 1492, 1493, 1495, 1501, 1504, 1506, 1508, 1509, 1512, 1516, 1525, 1546, 1634, 1657, 1667, 3020, 3024, 3025, 3026, 3028, 3031, 3034, 3035, 3048, 3061, 3075, 3080, 3098, 3099, 3100, 3107, 3107, 3109, 3113, 3116, 3116, 3124, 3126, 3146, 3176, 3182, 3200, 3221, 3471, 3489, 3564
Zero-point energy: 12.755 eV
Entropy at 298.15 K (vibrations below 60 cm^-1 counted as 60): 656.4 J/(mol K)
Rotational constants (GHz): 0.488, 0.130, 0.109

**CCC[C@@H]1C[C@@]2(CN)CC[C@@H](N)C[C@@H]12, C12H24N2**

Harmonic vibrations (cm^-1): 47, 72, 83, 94, 127, 139, 175, 205, 238, 247, 258, 274, 277, 322, 353, 368, 374, 397, 425, 441, 526, 555, 638, 709, 735, 746, 770, 822, 847, 852, 867, 886, 912, 921, 930, 963, 973, 985, 1000, 1042, 1049, 1061, 1069, 1081, 1093, 1101, 1121, 1131, 1142, 1168, 1186, 1191, 1232, 1239, 1245, 1264, 1282, 1287, 1300, 1306, 1332, 1336, 1356, 1369, 1377, 1385, 1390, 1399, 1400, 1412, 1416, 1419, 1430, 1477, 1485, 1487, 1491, 1494, 1498, 1501, 1507, 1515, 1653, 1663, 2968, 2996, 2998, 3018, 3021, 3023, 3024, 3026, 3032, 3034, 3036, 3055, 3062, 3064, 3066, 3079, 3088, 3097, 3106, 3112, 3487, 3496, 3573, 3583
Zero-point energy: 9.607 eV
Entropy at 298.15 K (vibrations below 60 cm^-1 counted as 60): 507.3 J/(mol K)
Rotational constants (GHz): 0.903, 0.481, 0.359

**CCC[C@@H]1C[C@@]2(CN)CC[C@@H](N)C[C@H]12, C12H24N2**

Harmonic vibrations (cm^-1): 62, 78, 81, 111, 132, 169, 192, 215, 218, 232, 273, 293, 294, 331, 369, 377, 418, 429, 455, 492, 518, 546, 631, 700, 747, 768, 794, 822, 826, 847, 867, 892, 902, 914, 926, 951, 967, 977, 1014, 1026, 1043, 1057, 1066, 1073, 1086, 1095, 1111, 1136, 1159, 1178, 1192, 1199, 1214, 1232, 1233, 1256, 1273, 1281, 1292, 1306, 1320, 1331, 1347, 1356, 1367, 1380, 1383, 1390, 1407, 1413, 1418, 1428, 1436, 1481, 1488, 1488, 1495, 1496, 1501, 1508, 1513, 1535, 1654, 1655, 2968, 3018, 3026, 3029, 3030, 3032, 3033, 3036, 3041, 3043, 3048, 3062, 3071, 3076, 3078, 3091, 3100, 3103, 3106, 3113, 3492, 3494, 3580, 3581
Zero-point energy: 9.633 eV
Entropy at 298.15 K (vibrations below 60 cm^-1 counted as 60): 498.5 J/(mol K)
Rotational constants (GHz): 0.856, 0.560, 0.400

**CCC[C@@H]1CS[C@@H]2CCCN[C@@]2(C(N)=O)[C@H](N)[C@@H]1F, C13H24FN3OS**

Harmonic vibrations (cm^-1): 38, 64, 68, 88, 126, 143, 164, 172, 184, 194, 219, 225, 234, 252, 259, 268, 294, 301, 321, 325, 336, 378, 388, 418, 461, 476, 510, 528, 536, 589, 605, 617, 657, 680, 699, 742, 766, 785, 808, 816, 843, 874, 881, 885, 898, 906, 937, 969, 976, 984, 1022, 1039, 1052, 1072, 1078, 1089, 1101, 1120, 1130, 1134, 1156, 1163, 1182, 1183, 1210, 1228, 1238, 1247, 1271, 1278, 1295, 1302, 1321, 1329, 1332, 1338, 1346, 1370, 1379, 1384, 1384, 1396, 1404, 1406, 1414, 1417, 1433, 1469, 1486, 1490, 1500, 1500, 1503, 1508, 1511, 1516, 1631, 1679, 1757, 2977, 2995, 2998, 3016, 3017, 3032, 3038, 3044, 3052, 3057, 3058, 3062, 3077, 3095, 3096, 3101, 3107, 3116, 3122, 3471, 3479, 3523, 3547, 3662
Zero-point energy: 10.255 eV
Entropy at 298.15 K (vibrations below 60 cm^-1 counted as 60): 578.0 J/(mol K)
Rotational constants (GHz): 0.611, 0.263, 0.236

**CCC/C=C(\C)[C@@](CCO)(COCC)c1nn[nH]n1, C13H24N4O2**

Harmonic vibrations (cm^-1): 19, 36, 38, 41, 50, 72, 73, 83, 94, 108, 145, 146, 175, 193, 214, 240, 245, 260, 284, 294, 321, 337, 341, 359, 369, 427, 473, 491, 517, 526, 551, 596, 610, 689, 736, 749, 782, 817, 828, 851, 886, 888, 900, 915, 941, 986, 1012, 1031, 1050, 1058, 1059, 1061, 1074, 1097, 1108, 1122, 1135, 1141, 1150, 1154, 1154, 1188, 1194, 1203, 1216, 1262, 1265, 1283, 1294, 1304, 1304, 1314, 1330, 1349, 1368, 1377, 1385, 1392, 1395, 1416, 1417, 1426, 1452, 1472, 1476, 1486, 1491, 1495, 1497, 1504, 1507, 1509, 1512, 1519, 1524, 1526, 1532, 1540, 1709, 2996, 3007, 3020, 3027, 3033, 3034, 3036, 3038, 3050, 3060, 3062, 3072, 3075, 3087, 3102, 3108, 3115, 3120, 3130, 3136, 3136, 3169, 3662, 3736
Zero-point energy: 10.200 eV
Entropy at 298.15 K (vibrations below 60 cm^-1 counted as 60): 640.3 J/(mol K)
Rotational constants (GHz): 0.427, 0.244, 0.208